Computed heats of reaction (gas phase, 298.15 K, ±3 kJ/mol):

| reaction | heat of reaction (kJ/mol) |
| --- | --- |
| COC(=O)c1ccc(C(N)=O)o1 + nitric acid, O[N+](=O)[O-] = COC(=O)c1cc([N+](=O)[O-])c(C(N)=O)o1 + water, O | -86 |
| COC(=O)c1ccc(C(N)=O)o1 + chlorine, ClCl = COC(=O)c1oc(C(N)=O)cc1Cl + hydrogen chloride, Cl | -101 |